# Bonds broken and formed, calculated (gas phase, 298.15 K, bond dissociation enthalpies in kcal/mol, ±0.6 kcal/mol)

OCc1cncc(C(F)F)c1F + hydrogen chloride (Cl) -> OCc1cnc(Cl)c(C(F)F)c1F + hydrogen ([H][H]); broken C-H in OCc1cncc(C(F)F)c1F 108.8, Cl-H in hydrogen chloride (Cl) 103.0; formed C-Cl in OCc1cnc(Cl)c(C(F)F)c1F 91.8, H-H in hydrogen ([H][H]) 104.1; ΔH 211.8 - 195.9 = 15.9 kcal/mol